## Torsional profiles of C[S@@](=O)c1ccno1 (computed, isolated molecules, the rest relaxed at each angle, atoms numbered as in the SMILES, hydrogens last, ±0.1 kcal/mol)

{"c1_s2_c4_c5_angle_degrees": 0, "energy_kcal_per_mol": 3.2}
{"c1_s2_c4_c5_angle_degrees": 60, "energy_kcal_per_mol": 4.3}
{"c1_s2_c4_c5_angle_degrees": 120, "energy_kcal_per_mol": 1.9}
{"c1_s2_c4_c5_angle_degrees": 180, "energy_kcal_per_mol": 2.2}
{"c1_s2_c4_c5_angle_degrees": 240, "energy_kcal_per_mol": 0.0}
{"c1_s2_c4_c5_angle_degrees": 300, "energy_kcal_per_mol": 2.6}